Calculated proton affinities (isolated molecules, 298.15 K, machine-learned potential, ±0.4 kcal/mol)

CC1COC(CO)C1

ion formed: atom | proton affinity (kcal/mol)
- CC1C[OH+]C(CO)C1: O | 206.2

CC1COC(S)C1

- CC1C[OH+]C(S)C1: O | 198.3